Calculated electron affinities of radicals (gas phase, 298.15 K, ±2 kJ/mol)

radical	anion	electron affinity (kJ/mol)
[CH2]S(=O)CCl	[CH2-]S(=O)CCl	203
CS(=O)[CH]Cl	CS(=O)[CH-]Cl	199
CON1CCC(C[O])C1	CON1CCC(C[O-])C1	202
[NH]Cc1ccc(S)nn1	[NH-]Cc1ccc(S)nn1	135
NCc1ccc([S])nn1	NCc1ccc([S-])nn1	279